# Computed reaction thermochemistry (gas phase, 298.15 K, ±3 kJ/mol)

reaction: ΔH (kJ/mol); Gibbs energy of reaction (kJ/mol)
Sc1cc(C2CCC2)no1 + ClCl (chlorine) -> Sc1cc(C2CCC2Cl)no1 + Cl (hydrogen chloride): -138; -137
CC(=O)NN1CCC(F)CC1=O + ClCl (chlorine) -> CC(=O)NN1C(=O)CC(F)CC1Cl + Cl (hydrogen chloride): -128; -125
CC(C)c1cc(O)cc(C(N)=O)c1 + C (methane) -> Cc1cc(O)cc(C(C)C)c1 + NC=O (formamide): 37; 23